Tautomers (calculated, gas phase, 298.15 K, ±0.018 eV):

| tautomer A | tautomer B | ΔH (A to B) (eV) | ΔG (A to B) (eV) |
| --- | --- | --- | --- |
| COCC(Cl)CC(=N)O | COCC(Cl)CC(N)=O | -0.513 | -0.498 |
| COCC(Cl)C=C(N)O | COCC(Cl)CC(N)=O | -0.902 | -0.902 |